# Computed deprotonation enthalpies of CC#CC=CC=CC=Cc1ccc(N)cc1 (gas phase, 298.15 K, ±3 kJ/mol)

| ion formed | atom | deprotonation enthalpy (kJ/mol) |
| --- | --- | --- |
| CC#CC=CC=CC=Cc1ccc([NH-])cc1 | N | 1469.7 |